## Conformers (computed, gas phase, atoms numbered as in the SMILES, hydrogens last, ±0.004 eV)

### FC(F)(F)[C@H](c1nncs1)[C@@H]1CCNC1

| conformer | shape | energy above the lowest (eV) |
| --- | --- | --- |
| 1 | F1-C2-C5-C6 -52°; C2-C5-C6-N7 121°; C2-C5-C11-C12 -68° | 0.000 |
| 2 | F1-C2-C5-C6 66°; C2-C5-C6-N7 137°; C2-C5-C11-C12 -174° | 0.026 |
| 3 | F1-C2-C5-C6 -175°; C2-C5-C6-N7 137°; C2-C5-C11-C12 -175° | 0.029 |
| 4 | F1-C2-C5-C6 69°; C2-C5-C6-N7 -93°; C2-C5-C11-C12 -61° | 0.041 |
| 5 | F1-C2-C5-C6 -55°; C2-C5-C6-N7 -88°; C2-C5-C11-C12 -70° | 0.061 |

### COC(=O)COc1cccc(Br)c1

| conformer | shape | energy above the lowest (eV) |
| --- | --- | --- |
| 1 | C1-O2-C3-O4 3°; O2-C3-C5-O6 23°; C3-C5-O6-C7 68°; C5-O6-C7-C8 -179° | 0.000 |
| 2 | C1-O2-C3-O4 -2°; O2-C3-C5-O6 -25°; C3-C5-O6-C7 -68°; C5-O6-C7-C8 -2° | 0.002 |
| 3 | C1-O2-C3-O4 -1°; O2-C3-C5-O6 172°; C3-C5-O6-C7 -72°; C5-O6-C7-C8 179° | 0.002 |
| 4 | C1-O2-C3-O4 -2°; O2-C3-C5-O6 174°; C3-C5-O6-C7 -74°; C5-O6-C7-C8 -1° | 0.014 |
| 5 | C1-O2-C3-O4 0°; O2-C3-C5-O6 180°; C3-C5-O6-C7 -180°; C5-O6-C7-C8 180° | 0.041 |

### CCc1cc(OCc2nnc(F)o2)ccc1S(C)(=O)=O

| conformer | shape | energy above the lowest (eV) |
| --- | --- | --- |
| 1 | C1-C2-C3-C4 -83°; C4-C5-O6-C7 4°; C5-O6-C7-C8 -76°; O6-C7-C8-N9 119°; C15-C16-S17-C18 -102° | 0.000 |
| 2 | C1-C2-C3-C4 84°; C4-C5-O6-C7 -178°; C5-O6-C7-C8 -76°; O6-C7-C8-N9 118°; C15-C16-S17-C18 103° | 0.010 |
| 3 | C1-C2-C3-C4 -85°; C4-C5-O6-C7 -179°; C5-O6-C7-C8 -75°; O6-C7-C8-N9 122°; C15-C16-S17-C18 -104° | 0.015 |
| 4 | C1-C2-C3-C4 -84°; C4-C5-O6-C7 179°; C5-O6-C7-C8 -179°; O6-C7-C8-N9 -115°; C15-C16-S17-C18 -103° | 0.037 |
| 5 | C1-C2-C3-C4 -83°; C4-C5-O6-C7 0°; C5-O6-C7-C8 -179°; O6-C7-C8-N9 -115°; C15-C16-S17-C18 -103° | 0.047 |

### CC(C)N[C@H]1C[C@H](C)CC[C@@H]1C

| conformer | shape | energy above the lowest (eV) |
| --- | --- | --- |
| 1 | C1-C2-N4-C5 176°; C2-N4-C5-C6 62°; N4 on C5 equatorial; C8 on C7 axial; C12 on C11 equatorial | 0.000 |
| 2 | C1-C2-N4-C5 164°; C2-N4-C5-C6 128°; N4 on C5 equatorial; C8 on C7 axial; C12 on C11 equatorial | 0.022 |
| 3 | C1-C2-N4-C5 132°; C2-N4-C5-C6 68°; N4 on C5 equatorial; C8 on C7 axial; C12 on C11 equatorial | 0.050 |
| 4 | C1-C2-N4-C5 35°; C2-N4-C5-C6 68°; N4 on C5 equatorial; C8 on C7 axial; C12 on C11 equatorial | 0.151 |